Calculated positions (Å), molecules relaxed and distorted. Atoms in the order of the SMILES, hydrogens last

**NC[C@@H]1O[C@@H]1c1ccncc1**

28.6 kcal/mol higher:
21
positions
N 0.258 2.115 -1.558
C 1.091 1.830 -0.385
C 0.279 1.905 0.886
O 0.728 1.201 1.917
C -0.415 0.697 1.366
C -0.373 -0.581 0.590
C 0.661 -1.444 0.663
C 0.650 -2.702 -0.011
N -0.443 -3.045 -0.601
C -1.555 -2.354 -0.627
C -1.572 -1.124 -0.068
H -0.333 1.397 -1.731
H 0.812 2.262 -2.377
H 1.580 0.837 -0.450
H 1.886 2.542 -0.333
H -0.192 2.789 0.964
H -1.411 0.898 1.926
H 1.595 -1.073 1.155
H 1.538 -3.296 0.004
H -2.396 -2.657 -1.253
H -2.478 -0.518 -0.057

Relaxed:
21
positions
N 0.263 2.166 -1.556
C 1.109 1.815 -0.419
C 0.270 1.884 0.824
O 0.726 1.158 1.967
C -0.472 0.718 1.329
C -0.437 -0.601 0.651
C 0.688 -1.416 0.674
C 0.644 -2.635 0.008
N -0.418 -3.082 -0.666
C -1.497 -2.293 -0.675
C -1.559 -1.062 -0.036
H -0.367 1.404 -1.765
H 0.825 2.318 -2.382
H 1.575 0.829 -0.487
H 1.908 2.552 -0.341
H -0.139 2.863 1.048
H -1.375 0.916 1.897
H 1.572 -1.105 1.209
H 1.509 -3.287 0.015
H -2.355 -2.667 -1.219
H -2.467 -0.474 -0.074

**Nc1ccc(/C(=C/F)C2CC2)cc1**

14.2 kcal/mol higher:
25
positions
N -4.145 -1.021 -0.837
C -2.728 -0.719 -0.762
C -1.721 -1.482 -1.353
C -0.388 -1.127 -1.207
C -0.012 0.003 -0.476
C 1.398 0.420 -0.337
C 2.247 0.217 -1.346
F 3.540 0.572 -1.269
C 1.837 1.113 0.909
C 1.575 0.463 2.239
C 2.979 0.558 1.712
C -1.028 0.746 0.131
C -2.363 0.397 -0.009
H -4.284 -1.646 -1.677
H -4.724 -0.361 -0.722
H -1.983 -2.372 -1.913
H 0.374 -1.757 -1.648
H 1.997 -0.221 -2.300
H 1.761 2.193 0.885
H 1.295 1.096 3.067
H 1.098 -0.506 2.220
H 3.654 1.260 2.176
H 3.441 -0.346 1.347
H -0.770 1.615 0.721
H -3.129 0.992 0.471

Relaxed:
25
positions
N -4.066 -1.112 -0.852
C -2.728 -0.719 -0.762
C -1.721 -1.482 -1.353
C -0.388 -1.127 -1.207
C -0.012 0.003 -0.476
C 1.398 0.420 -0.337
C 2.247 0.217 -1.346
F 3.540 0.572 -1.269
C 1.837 1.113 0.909
C 1.575 0.463 2.239
C 2.979 0.558 1.712
C -1.028 0.746 0.131
C -2.363 0.397 -0.009
H -4.284 -1.646 -1.677
H -4.724 -0.361 -0.722
H -1.983 -2.372 -1.913
H 0.374 -1.757 -1.648
H 1.997 -0.221 -2.300
H 1.761 2.193 0.885
H 1.295 1.096 3.067
H 1.098 -0.506 2.220
H 3.654 1.260 2.176
H 3.441 -0.346 1.347
H -0.770 1.615 0.721
H -3.129 0.992 0.471